Geometry, calculated (isolated molecules, Å, at the energy minimum)

NCC(=O)/C=C/CCc1ccccc1, C12H15NO

29
NCC(=O)/C=C/CCc1ccccc1 C12H15NO
C -1.729 -1.144 -0.249
H 0.379 -4.363 0.019
H -0.888 2.033 1.152
H 0.013 -2.957 2.011
C -0.070 1.327 1.266
C 0.918 1.385 0.369
N 2.058 3.266 -2.783
C -0.209 -3.459 -0.062
H 2.987 2.464 -1.095
O -0.002 3.173 -0.891
H -0.606 -3.711 -2.158
C 2.081 2.319 -1.690
C -1.348 -0.622 2.191
H 1.755 0.698 0.420
C -0.763 -3.095 -1.285
H -1.961 -1.646 -2.321
H -2.268 -0.042 2.103
H -1.439 -1.240 3.085
C -0.160 0.340 2.379
H -2.319 -0.240 -0.327
H 0.765 -0.236 2.446
C 0.897 2.370 -0.739
H 2.149 1.301 -2.083
H -0.290 0.872 3.324
C -1.179 -1.500 0.982
C -0.417 -2.666 1.060
H 1.229 3.107 -3.341
C -1.525 -1.935 -1.375
H 1.943 4.199 -2.409

Rotational constants (GHz): 1.012, 0.374, 0.311

C[C@H]1CSC[C@@H]1[C@](O)([C@@](O)(NO)Nc1nnns1)[Si](C)(C)C, C11H23N5O3S2Si

45
C[C@H]1CSC[C@@H]1[C@](O)([C@@](O)(NO)Nc1nnns1)[Si](C)(C)C C11H23N5O3S2Si
C 0.376 -0.677 1.387
H 1.856 -3.453 -1.588
O 1.631 0.905 -0.102
C -0.304 0.036 2.579
N -0.682 1.235 -1.745
C 1.518 -0.585 -2.897
C 0.484 0.031 0.005
C -0.746 0.913 -0.309
H 0.526 1.204 4.220
Si 0.705 -1.327 -1.380
O -1.889 0.196 -0.004
C -1.692 1.940 -2.309
S -1.614 2.804 -3.781
H -1.199 0.553 2.249
S 2.354 0.383 2.879
N -0.749 2.146 0.506
H -1.611 -1.421 -2.279
C 1.845 -2.696 -0.799
H -1.351 -1.754 3.219
N -2.908 1.986 -1.791
H 0.796 -0.157 -3.591
H 2.241 0.184 -2.617
C 1.769 -1.050 1.918
H -1.420 -2.530 -0.927
C -0.926 -2.125 -1.811
H -0.748 -2.949 -2.505
H 0.870 3.034 0.115
H -2.639 0.655 -0.421
H 2.064 -1.365 -3.431
N -3.752 2.698 -2.571
H 1.721 -1.929 2.557
H 2.494 -1.234 1.133
H 0.243 1.525 -2.027
H 2.873 -2.363 -0.659
H 0.172 -1.479 4.076
H -0.188 -1.597 1.210
N -3.266 3.191 -3.633
O -0.039 3.201 -0.153
H -1.704 2.493 0.504
H 1.511 -3.185 0.116
C 0.677 1.056 3.152
C -0.700 -0.988 3.641
H -1.238 -0.498 4.451
H 2.048 0.989 0.774
H 0.591 2.009 2.639

Rotational constants (GHz): 0.379, 0.164, 0.142

COc1ccccc1/N=C\c1cccc2nnccc12, C16H13N3O

33
COc1ccccc1/N=C\c1cccc2nnccc12 C16H13N3O
H -3.010 3.145 -1.939
C -0.487 0.929 -1.504
C 0.051 -1.985 -0.934
C -2.449 -0.161 -2.389
C 1.205 -1.279 1.183
H 2.430 1.573 -0.241
H -2.117 -1.250 0.485
N -0.479 -1.490 -1.982
N 3.442 -0.816 2.774
C 3.557 -1.287 1.504
N 2.264 -0.563 3.262
C -3.136 1.049 -2.383
C 2.491 -1.527 0.677
H 4.575 -1.455 1.183
C 1.444 1.911 -0.547
C -1.248 -0.633 2.368
C 1.150 -0.780 2.503
H -0.104 -0.087 4.104
H 1.545 2.720 -1.272
H -2.207 -0.396 2.805
C -1.142 -0.242 -1.925
H -2.918 -1.067 -2.746
H -0.678 3.044 -1.184
C -0.100 -0.461 3.090
H 2.643 -1.877 -0.335
H -4.157 1.092 -2.732
H 0.592 -2.920 -1.069
C -1.169 2.140 -1.511
H 0.895 2.269 0.326
C -0.003 -1.449 0.447
O 0.809 0.783 -1.118
C -1.198 -1.125 1.041
C -2.494 2.196 -1.941

Rotational constants (GHz): 0.717, 0.252, 0.245

CCO[C@]1([N+](=O)[O-])C[C@H]2CCC[C@H]2C[C@H]1F, C11H18FNO3

34
CCO[C@]1([N+](=O)[O-])C[C@H]2CCC[C@H]2C[C@H]1F C11H18FNO3
C -2.255 -1.012 -1.446
C 2.132 0.702 1.622
H 4.244 0.671 1.263
H -2.609 -1.744 -2.170
H -3.930 -1.711 -0.203
H -0.552 1.083 1.501
C -0.844 -1.372 -0.948
H 1.228 -1.428 -1.532
H -0.015 -1.300 1.066
C 3.515 0.168 1.894
C -0.584 0.691 0.485
H 3.555 -0.901 1.691
N 0.917 2.554 -0.277
H -1.404 1.201 -0.019
C -3.144 -0.958 -0.182
C -2.194 -1.182 1.013
C 0.695 1.017 -0.256
H -0.782 -2.461 -0.875
C 0.624 0.577 -1.714
H -2.199 -2.233 1.304
H 1.566 0.829 -2.197
H -2.475 -0.599 1.889
F -0.371 1.335 -2.325
O 1.843 0.435 0.248
H 3.779 0.333 2.937
H 1.390 0.215 2.258
C -0.806 -0.822 0.485
H -3.638 0.009 -0.105
C 0.317 -0.902 -1.823
O 1.953 2.938 -0.788
H 0.132 -1.131 -2.873
O 0.065 3.268 0.224
H 2.089 1.779 1.803
H -2.245 -0.047 -1.949

Rotational constants (GHz): 0.782, 0.435, 0.375